Geometry and vibrations (computed, isolated molecules, Å, at the energy minimum)

C=CO[C@H](/C=C/[S@](C)=O)C(=C)C, C9H14O2S:

26
C=CO[C@H](/C=C/[S@](C)=O)C(=C)C C9H14O2S
C -1.5682 -0.2833 -3.1533
C -0.6875 0.5948 -2.6741
O -0.2996 0.7810 -1.3866
C -0.9146 -0.0341 -0.4001
C -0.6010 0.5570 0.9408
C 0.1803 1.6132 1.1372
S 0.4102 2.2112 2.7910
C 2.1871 1.9305 2.8374
O -0.2035 1.2260 3.7099
C -0.4227 -1.4674 -0.4484
C -1.2683 -2.4703 -0.2146
C 1.0398 -1.6563 -0.7006
H -1.7623 -0.2745 -4.2138
H -2.0843 -1.0062 -2.5439
H -0.1704 1.2924 -3.3172
H -2.0003 -0.0208 -0.5449
H -1.0343 0.0602 1.8022
H 0.6381 2.1827 0.3398
H 2.6654 2.5166 2.0544
H 2.3653 0.8666 2.6989
H 2.5344 2.2555 3.8149
H -0.9268 -3.4950 -0.1763
H -2.3226 -2.2894 -0.0492
H 1.6315 -1.0639 -0.0014
H 1.2990 -1.3236 -1.7058
H 1.3154 -2.7029 -0.5963

Frequencies (harmonic, cm-1): 34, 58, 61, 94, 108, 136, 156, 186, 198, 226, 234, 273, 298, 314, 374, 384, 473, 485, 534, 614, 651, 692, 713, 738, 778, 782, 843, 860, 921, 948, 956, 976, 989, 990, 996, 1018, 1037, 1072, 1106, 1121, 1200, 1240, 1294, 1309, 1316, 1328, 1353, 1368, 1412, 1448, 1453, 1454, 1472, 1485, 1498, 1675, 1688, 1706, 3017, 3038, 3043, 3102, 3135, 3141, 3150, 3159, 3168, 3183, 3199, 3205, 3231, 3281
Zero-point energy: 557 kJ/mol
Entropy at 298.15 K (vibrations below 60 cm^-1 counted as 60): 499.8 J/(mol K)
Rotational constants (GHz): 1.449, 0.407, 0.375

C=CO[C@H](/C=C\[S@@](C)=O)C(=C)C, C9H14O2S:

26
C=CO[C@H](/C=C\[S@@](C)=O)C(=C)C C9H14O2S
C -2.8129 1.2575 0.6153
C -1.8620 2.1758 0.7860
O -0.5218 2.0530 0.5898
C -0.0513 0.7847 0.1342
C -0.0368 -0.1844 1.2779
C -0.3424 -1.4788 1.2013
S -0.9275 -2.2588 -0.2822
C 0.5810 -3.1775 -0.6165
O -1.9460 -3.2459 0.1420
C 1.3041 1.0315 -0.4893
C 2.3830 0.3159 -0.1677
C 1.3280 2.1102 -1.5296
H -2.6291 0.2409 0.3079
H -3.8333 1.5481 0.8072
H -2.0917 3.1786 1.1160
H -0.7198 0.4266 -0.6574
H 0.2728 0.2337 2.2291
H -0.3248 -2.1426 2.0588
H 1.3828 -2.4734 -0.8332
H 0.3780 -3.8051 -1.4810
H 0.8147 -3.7932 0.2499
H 3.3274 0.4958 -0.6623
H 2.3547 -0.4545 0.5895
H 1.1020 3.0764 -1.0822
H 2.3017 2.1609 -2.0111
H 0.5694 1.9247 -2.2923

Frequencies (harmonic, cm-1): 28, 35, 62, 85, 100, 131, 165, 183, 215, 233, 260, 288, 309, 332, 360, 423, 450, 503, 528, 582, 620, 687, 707, 720, 743, 773, 845, 908, 932, 955, 967, 969, 986, 988, 999, 1014, 1043, 1073, 1083, 1119, 1202, 1225, 1277, 1324, 1331, 1349, 1368, 1387, 1414, 1448, 1450, 1455, 1471, 1485, 1502, 1670, 1678, 1705, 3012, 3038, 3040, 3108, 3137, 3150, 3150, 3154, 3155, 3172, 3181, 3207, 3239, 3274
Zero-point energy: 557 kJ/mol
Entropy at 298.15 K (vibrations below 60 cm^-1 counted as 60): 497.8 J/(mol K)
Rotational constants (GHz): 1.048, 0.595, 0.434

C=CO[C@H](/C=C/[S@@](C)=O)[C@H]1CO1, C8H12O3S:

24
C=CO[C@H](/C=C/[S@@](C)=O)[C@H]1CO1 C8H12O3S
C 1.7943 0.4272 2.9508
C 0.5451 0.7529 2.6272
O -0.1576 0.4079 1.5120
C 0.5219 -0.2905 0.4840
C -0.2756 -0.1415 -0.7757
C -1.4451 0.4821 -0.8596
S -2.2960 0.4858 -2.4163
C -2.2557 2.2700 -2.6410
O -1.3778 -0.0960 -3.4221
C 0.6753 -1.7609 0.8003
C 1.5649 -2.5973 -0.0011
O 1.9241 -2.2077 1.3269
H 2.1875 0.8151 3.8769
H 2.4170 -0.2225 2.3582
H -0.0712 1.3706 3.2641
H 1.5213 0.1364 0.3384
H 0.1311 -0.5925 -1.6747
H -1.9460 0.9434 -0.0193
H -1.2155 2.5857 -2.6755
H -2.7855 2.7475 -1.8185
H -2.7552 2.4819 -3.5828
H -0.1977 -2.2116 1.2598
H 1.3384 -3.6469 -0.1287
H 2.1580 -2.1392 -0.7835

Frequencies (harmonic, cm-1): 38, 49, 78, 92, 120, 138, 165, 200, 226, 240, 256, 301, 336, 367, 426, 466, 495, 579, 658, 697, 713, 777, 791, 864, 868, 871, 950, 954, 977, 981, 990, 994, 1000, 1079, 1113, 1120, 1149, 1161, 1179, 1203, 1239, 1278, 1288, 1313, 1330, 1354, 1369, 1439, 1451, 1454, 1472, 1535, 1679, 1691, 3014, 3044, 3113, 3145, 3151, 3161, 3164, 3180, 3201, 3208, 3211, 3280
Zero-point energy: 499 kJ/mol
Entropy at 298.15 K (vibrations below 60 cm^-1 counted as 60): 483.6 J/(mol K)
Rotational constants (GHz): 1.450, 0.406, 0.332

C=CO[C@H](/C=C/[S@@](C)=O)[C@@H]1CO1, C8H12O3S:

24
C=CO[C@H](/C=C/[S@@](C)=O)[C@@H]1CO1 C8H12O3S
C 1.7443 -0.0138 -1.8054
C 2.2232 -0.0642 -0.5629
O 1.5907 -0.4884 0.5629
C 0.2978 -1.0524 0.4088
C -0.7863 -0.0226 0.2940
C -0.5905 1.2839 0.4276
S -1.9822 2.3795 0.3388
C -1.3994 3.2792 -1.1071
O -3.1480 1.5784 -0.0944
C 0.0728 -1.9158 1.6243
C 0.3130 -3.3529 1.5675
O -1.0169 -2.8213 1.5022
H 0.7362 -0.2933 -2.0678
H 2.3980 0.3326 -2.5893
H 3.2295 0.2471 -0.3230
H 0.2769 -1.7012 -0.4726
H -1.7919 -0.3877 0.1115
H 0.3730 1.7340 0.6294
H -0.4490 3.7577 -0.8760
H -1.2946 2.5727 -1.9274
H -2.1525 4.0288 -1.3366
H 0.1402 -1.3992 2.5754
H 0.5413 -3.8931 2.4760
H 0.6743 -3.7878 0.6442

Frequencies (harmonic, cm-1): 34, 54, 63, 96, 122, 125, 159, 194, 226, 237, 252, 296, 342, 376, 406, 486, 496, 596, 637, 693, 708, 777, 811, 841, 862, 886, 927, 951, 964, 977, 989, 989, 1015, 1084, 1112, 1124, 1156, 1168, 1189, 1209, 1237, 1280, 1293, 1306, 1329, 1357, 1361, 1444, 1453, 1460, 1472, 1535, 1677, 1686, 3029, 3043, 3117, 3147, 3150, 3160, 3163, 3178, 3188, 3208, 3216, 3273
Zero-point energy: 499 kJ/mol
Entropy at 298.15 K (vibrations below 60 cm^-1 counted as 60): 486.0 J/(mol K)
Rotational constants (GHz): 1.142, 0.488, 0.371

C=CO[C@H](/C=C/[S@](C)=O)CC, C8H14O2S:

25
C=CO[C@H](/C=C/[S@](C)=O)CC C8H14O2S
C 0.4896 -0.2683 3.1363
C 1.3380 -0.8750 2.3065
O 1.5806 -0.5974 0.9997
C 0.9657 0.5616 0.4498
C -0.4680 0.3253 0.0795
C -1.0578 -0.8647 0.0815
S -2.7697 -0.9733 -0.3666
C -2.5149 -2.0465 -1.7879
O -3.1720 0.3510 -0.8940
C 1.8040 0.9549 -0.7605
C 1.3370 2.2477 -1.4142
H -0.1623 0.5378 2.8400
H 0.4423 -0.6131 4.1565
H 1.9549 -1.7021 2.6278
H 1.0143 1.3694 1.1893
H -1.0546 1.1821 -0.2354
H -0.5792 -1.7782 0.4106
H -2.0546 -2.9763 -1.4579
H -1.8792 -1.5231 -2.4986
H -3.4936 -2.2439 -2.2176
H 2.8348 1.0550 -0.4201
H 1.7762 0.1305 -1.4744
H 0.3418 2.1474 -1.8437
H 1.3113 3.0642 -0.6917
H 2.0156 2.5352 -2.2146

Frequencies (harmonic, cm-1): 35, 64, 75, 102, 123, 142, 158, 201, 228, 244, 261, 294, 310, 378, 406, 442, 501, 604, 616, 692, 709, 779, 790, 812, 839, 890, 945, 953, 976, 985, 990, 992, 1055, 1071, 1117, 1138, 1174, 1205, 1238, 1279, 1305, 1329, 1335, 1358, 1374, 1393, 1423, 1448, 1454, 1472, 1499, 1510, 1519, 1677, 1686, 3007, 3042, 3043, 3051, 3095, 3118, 3128, 3150, 3160, 3162, 3178, 3189, 3203, 3273
Zero-point energy: 547 kJ/mol
Entropy at 298.15 K (vibrations below 60 cm^-1 counted as 60): 480.1 J/(mol K)
Rotational constants (GHz): 1.176, 0.580, 0.457

C=CO[C@H](/C=C\[S@](C)=O)CC, C8H14O2S:

25
C=CO[C@H](/C=C\[S@](C)=O)CC C8H14O2S
C -0.1735 -0.8807 -3.1223
C 0.9113 -1.3907 -2.5367
O 1.2231 -1.4078 -1.2183
C 0.2790 -0.8005 -0.3322
C 0.3887 0.6956 -0.4711
C -0.5210 1.6351 -0.2062
S -2.2138 1.3677 0.2378
C -2.1041 2.1498 1.8555
O -2.4431 -0.0768 0.4736
C 0.6336 -1.2770 1.0707
C 2.0045 -0.8231 1.5515
H -0.2607 -0.9719 -4.1931
H -0.9696 -0.3897 -2.5864
H 1.6898 -1.8747 -3.1093
H -0.7244 -1.1446 -0.5740
H 1.3624 1.0370 -0.8070
H -0.2893 2.6850 -0.3481
H -1.3877 1.5954 2.4576
H -1.7979 3.1873 1.7354
H -3.0973 2.0999 2.2945
H -0.1534 -0.9224 1.7367
H 0.5813 -2.3663 1.0599
H 2.0523 0.2619 1.6471
H 2.2280 -1.2513 2.5269
H 2.7820 -1.1373 0.8576

Frequencies (harmonic, cm-1): 29, 36, 94, 95, 132, 139, 189, 204, 226, 256, 266, 272, 324, 376, 402, 457, 570, 605, 657, 687, 697, 715, 727, 784, 835, 907, 938, 949, 975, 978, 989, 993, 1009, 1091, 1119, 1119, 1157, 1228, 1236, 1300, 1326, 1337, 1342, 1361, 1377, 1402, 1420, 1450, 1454, 1471, 1488, 1508, 1517, 1665, 1678, 3042, 3045, 3054, 3098, 3107, 3116, 3129, 3144, 3153, 3159, 3164, 3178, 3202, 3273
Zero-point energy: 547 kJ/mol
Entropy at 298.15 K (vibrations below 60 cm^-1 counted as 60): 475.6 J/(mol K)
Rotational constants (GHz): 1.323, 0.650, 0.513